# Electron affinities of radicals, computed (gas phase, 298.15 K, from a machine-learned potential, ±0.02 eV)

radical: anion; electron affinity (eV)
[CH2]C(=O)OCCF: [CH2-]C(=O)OCCF; 1.928
[CH2]C(=O)OCCOC(F)(F)F: [CH2-]C(=O)OCCOC(F)(F)F; 2.109
[CH2]C(=O)OCCOc1ccccc1: [CH2-]C(=O)OCCOc1ccccc1; 2.127
CC(=O)OCCOS([O])(=O)=O: CC(=O)OCCOS(=O)(=O)[O-]; 4.961